Calculated bond dissociation enthalpies (gas phase, 298.15 K, ±2 kJ/mol)

COCC(F)Cl

bond: radicals formed; bond dissociation enthalpy (kJ/mol)
- C-O: [CH3] + [O]CC(F)Cl; 351.8
- C-O: C[O] + [CH2]C(F)Cl; 354.5
- C-C: [CH2]OC + F[CH]Cl; 365.1
- C-F: COC[CH]Cl + [F]; 466.6
- C-Cl: COC[CH]F + [Cl]; 357.1
- C-H: [CH2]OCC(F)Cl + [H]; 405.0
- C-H: CO[CH]C(F)Cl + [H]; 395.3
- C-H: COC[C](F)Cl + [H]; 413.1

OCC#CCc1ccccc1

- C-O: [OH] + [CH2]C#CCc1ccccc1; 335.7
- C-C: [CH2]O + [C]#CCc1ccccc1; 498.4
- C-C: [C]#CCO + [CH2]c1ccccc1; 467.0
- C-C: [CH2]C#CCO + [c]1ccccc1; 378.4
- O-H: [O]CC#CCc1ccccc1 + [H]; 441.9
- C-H: O[CH]C#CCc1ccccc1 + [H]; 349.9
- C-H: OCC#C[CH]c1ccccc1 + [H]; 328.7
- C-H: OCC#CCc1[c]cccc1 + [H]; 472.1
- C-H: OCC#CCc1c[c]ccc1 + [H]; 471.4
- C-H: OCC#CCc1cc[c]cc1 + [H]; 471.1